## Computed bond lengths and angles of O=C(CN(c1nnn[nH]1)[C@@H]1CCCS1)Nc1cccnn1 (isolated molecules, atoms numbered as in the SMILES, hydrogens last)

bond: length (Å)
O1=C2: 1.222
C2-C3: 1.520
C3-N4: 1.458
N4-C5: 1.372
C5:N6: 1.317
N6:N7: 1.366
N7:N8: 1.283
N8:N9: 1.353
N4-C10: 1.477
C10-C11: 1.528
C11-C12: 1.521
C12-C13: 1.523
C13-S14: 1.832
C2-N15: 1.358
N15-C16: 1.396
C16:C17: 1.399
C17:C18: 1.375
C18:C19: 1.395
C19:N20: 1.328
N20:N21: 1.328
N9:C5: 1.345
S14-C10: 1.820
N21:C16: 1.331

angle: value (degrees)
O1-C2-C3: 121.6
O1-C2-N15: 125.1
C3-C2-N15: 113.1
C2-C3-N4: 107.8
C3-N4-C5: 114.8
C3-N4-C10: 122.1
C5-N4-C10: 116.8
N4-C5-N6: 127.8
N4-C5-N9: 123.3
N6-C5-N9: 108.8
C5-N6-N7: 105.2
N6-N7-N8: 111.6
N7-N8-N9: 106.3
N8-N9-C5: 108.1